Enthalpies of isomers of C9H16O, computed (gas phase, 298.15 K, ±0.8 kJ/mol)

isomer,enthalpy above the lowest of these (kJ/mol)
C[C@@H]1CC[C@@H]2OCC[C@@H]2C1,0.0
C[C@@H]1CC[C@H]2OCC[C@@H]2C1,7.1
C[C@@H]1CC[C@H]2OCC[C@H]2C1,7.3
C[C@@H]1CC[C@@H]2OCC[C@H]2C1,14.5